Calculated electron affinities of radicals (isolated molecules, 298.15 K, ±0.5 kcal/mol):

radical: anion; electron affinity (kcal/mol)
CC(C[NH])Oc1ccccc1: CC(C[NH-])Oc1ccccc1; 25.4